# Conformers of NN[C@@H]1C[C@@H](Sc2nnon2)[C@H]2c3cn[nH]c3[C@@H](N)[C@@H]21, computed (gas phase, atoms numbered as in the SMILES, hydrogens last, from a machine-learned potential, ±0.004 eV)

conformer: shape | energy above the lowest (eV)
1: H21-N1-N2-C3 -157°; N1-N2-C3-C4 -169°; C4-C5-S6-C7 -69°; C5-S6-C7-N8 179°; C17-C18-N19-H32 -175° | 0.000
2: H21-N1-N2-C3 -158°; N1-N2-C3-C4 -169°; C4-C5-S6-C7 -67°; C5-S6-C7-N8 -11°; C17-C18-N19-H32 67° | 0.044
3: H21-N1-N2-C3 -164°; N1-N2-C3-C4 -174°; C4-C5-S6-C7 -69°; C5-S6-C7-N8 -180°; C17-C18-N19-H32 -79° | 0.113
4: H21-N1-N2-C3 -30°; N1-N2-C3-C4 -173°; C4-C5-S6-C7 -167°; C5-S6-C7-N8 -174°; C17-C18-N19-H32 -176° | 0.125
5: H21-N1-N2-C3 -84°; N1-N2-C3-C4 -69°; C4-C5-S6-C7 -63°; C5-S6-C7-N8 -20°; C17-C18-N19-H32 -177° | 0.131